Acidities, calculated (gas phase, 298.15 K, from a machine-learned potential, ±2 kJ/mol)

COCC=C=CN:

{"ion_formed": "COCC=C=C[NH-]", "atom": "N", "deprotonation_enthalpy_kj_per_mol": 1519}

C=CCC(C=C)CC(C=C)CN:

{"ion_formed": "C=CCC(C=C)CC(C=C)C[NH-]", "atom": "N", "deprotonation_enthalpy_kj_per_mol": 1631}

CC(C)(C)N1CCCCC1=O:

{"ion_formed": "CC(C)(C)N1CCC[CH-]C1=O", "atom": "C", "deprotonation_enthalpy_kj_per_mol": 1570}

CC(C)(C)C1CCC(CO)C1:

{"ion_formed": "CC(C)(C)C1CCC(C[O-])C1", "atom": "O", "deprotonation_enthalpy_kj_per_mol": 1558}

NC(=O)C1CCN(C(F)(F)F)CC1:

{"ion_formed": "[NH-]C(=O)C1CCN(C(F)(F)F)CC1", "atom": "N", "deprotonation_enthalpy_kj_per_mol": 1470}
{"ion_formed": "NC(=O)[C-]1CCN(C(F)(F)F)CC1", "atom": "C", "deprotonation_enthalpy_kj_per_mol": 1534}

CS(=O)(=O)c1cccc(C(=O)OCBr)c1:

{"ion_formed": "[CH2-]S(=O)(=O)c1cccc(C(=O)OCBr)c1", "atom": "C", "deprotonation_enthalpy_kj_per_mol": 1504}